# Reaction thermochemistry (computed, gas phase, 298.15 K, ±3 kJ/mol)

reaction                                                                 type                                       heat of reaction (kJ/mol)
CC(=O)N1CCOC(N(C)C)C1 + ClCl ⇌ CC(=O)N1CC(N(C)C)OCC1Cl + Cl              chlorination of a saturated carbon         -134
CC(=O)N1CCOC(N(C)C)C1 + ClCl ⇌ CC(=O)N1CC(Cl)OC(N(C)C)C1 + Cl            chlorination of a saturated carbon         -129
CC(=O)N1CCOC(O)C1 + ClCl ⇌ CC(=O)N1CCOC(O)(Cl)C1 + Cl                    chlorination of a saturated carbon         -148
CC(=O)N1CCOC(O)C1 ⇌ CC(=O)N1C=COCC1 + O                                  loss of water                              46
CC(=O)N1CCOC(S(C)(=O)=O)C1 + ClCl ⇌ CC(=O)N1CCOC(Cl)(S(C)(=O)=O)C1 + Cl  chlorination of a saturated carbon         -131
CC(=O)N1CCOC(S(C)(=O)=O)C1 + C ⇌ CC + CS(=O)(=O)C1CN(C=O)CCO1            exchange of groups with methane            30
CC(=O)N1CCOC(S)C1 + ClCl ⇌ O=C(CCl)N1CCOC(S)C1 + Cl                      chlorination of a saturated carbon         -103
CC(=O)N1CCOC(S)C1 + ClCl ⇌ CC(=O)N1CC(S)OCC1Cl + Cl                      chlorination of a saturated carbon         -131
CC(=O)NC1CN(C(=O)O)CCO1 + CO ⇌ COC(=O)N1CCOC(NC(C)=O)C1 + O              esterification with methanol               -18
CC(=O)NC1CN(C(=O)O)CCO1 + CN ⇌ CNC(=O)N1CCOC(NC(C)=O)C1 + O              condensation of the acid with methylamine  -20
CC(=O)NC1CN(C(C)=O)CCO1 + C ⇌ CC + CC(=O)N1CCOC(NC=O)C1                  exchange of groups with methane            39
CC(=O)NC1CN(C(C)=O)CCO1 + ClCl ⇌ CC(=O)NC1CN(C(C)=O)C(Cl)CO1 + Cl        chlorination of a saturated carbon         -130